Conformers of CO[C@@]12[C@@H](C)C[C@@](O)(N/C=N\O)[C@H]1N[C@@]1(O)O[C@@H]21 (calculated, isolated molecules, atoms numbered as in the SMILES, hydrogens last, from a machine-learned potential, ±0.1 kcal/mol)

conformer: shape, ΔE (kcal/mol)
1: C1-O2-C3-C4 94°; C6-C7-O8-H28 70°; C6-C7-N9-C10 180°; C7-N9-C10-N11 -157°; C10-N11-O12-H31 178°; hydrogen bond N9-H···O2 2.26 Å, 0.00
2: C1-O2-C3-C4 93°; C6-C7-O8-H28 -176°; C6-C7-N9-C10 -67°; C7-N9-C10-N11 154°; C10-N11-O12-H31 -180°; hydrogen bond N9-H···O2 2.07 Å, 0.80
3: C1-O2-C3-C4 93°; C6-C7-O8-H28 72°; C6-C7-N9-C10 -43°; C7-N9-C10-N11 -30°; C10-N11-O12-H31 -176°; hydrogen bond O8-H···O12 1.93 Å, 1.95
4: C1-O2-C3-C4 94°; C6-C7-O8-H28 76°; C6-C7-N9-C10 35°; C7-N9-C10-N11 164°; C10-N11-O12-H31 -178°, 3.59
5: C1-O2-C3-C4 94°; C6-C7-O8-H28 160°; C6-C7-N9-C10 105°; C7-N9-C10-N11 -165°; C10-N11-O12-H31 179°, 4.34